Geometry and vibrations of CC(=O)CC[C@@H](Br)c1ccc(C)cc1, C12H15BrO, computed (isolated molecules, Å, at the energy minimum)

29
CC(=O)CC[C@@H](Br)c1ccc(C)cc1 C12H15BrO
C -2.437 -3.179 3.100
C -1.416 -2.443 2.272
O -0.776 -2.996 1.404
C -1.235 -0.974 2.590
C -0.351 -0.232 1.606
C -0.891 -0.163 0.186
Br -2.650 0.743 0.181
C 0.036 0.535 -0.760
C 0.569 -0.163 -1.839
C 1.479 0.448 -2.698
C 1.872 1.768 -2.503
C 2.827 2.442 -3.447
C 1.332 2.464 -1.418
C 0.427 1.859 -0.559
H -3.432 -2.815 2.841
H -2.286 -2.977 4.160
H -2.377 -4.245 2.906
H -0.805 -0.919 3.594
H -2.222 -0.511 2.662
H 0.616 -0.735 1.536
H -0.167 0.780 1.970
H -1.117 -1.159 -0.180
H 0.277 -1.191 -2.005
H 1.886 -0.113 -3.530
H 3.515 3.093 -2.911
H 2.287 3.056 -4.169
H 3.410 1.711 -4.003
H 1.624 3.492 -1.249
H 0.007 2.425 0.263

Frequencies (harmonic, cm-1): 24, 28, 35, 43, 66, 82, 114, 152, 169, 181, 263, 274, 321, 348, 401, 412, 429, 466, 515, 544, 593, 623, 658, 729, 763, 776, 810, 835, 851, 873, 934, 962, 981, 984, 989, 1010, 1040, 1065, 1073, 1115, 1134, 1178, 1203, 1205, 1227, 1236, 1241, 1273, 1320, 1334, 1357, 1388, 1404, 1410, 1418, 1448, 1454, 1467, 1474, 1486, 1496, 1502, 1555, 1624, 1664, 1771, 3034, 3039, 3044, 3046, 3080, 3097, 3106, 3114, 3128, 3145, 3164, 3167, 3171, 3184, 3187
Zero-point energy: 150.8 kcal/mol
Entropy at 298.15 K (vibrations below 60 cm^-1 counted as 60): 529.7 J/(mol K)
Rotational constants (GHz): 0.887, 0.270, 0.230